Computed isomers of C10H18O3 (gas phase, 298.15 K, ±0.6 kcal/mol):

isomer,relative enthalpy (kcal/mol)
CC(=O)O[C@@H]1C[C@H](C(C)(C)C)CO1,0.0
COC(=O)[C@@H]1CCC[C@H](C(C)C)O1,7.0